**Conformers, computed (isolated molecules, atoms numbered as in the SMILES, hydrogens last, from a machine-learned potential, ±0.1 kcal/mol)**

CC(=O)OCC[C@H](C)C#N

conformer: shape, energy above the lowest (kcal/mol)
1: C1-C2-O4-C5 179°; C2-O4-C5-C6 81°; O4-C5-C6-C7 58°; C5-C6-C7-C8 -177°, 0.00
2: C1-C2-O4-C5 176°; C2-O4-C5-C6 -77°; O4-C5-C6-C7 -55°; C5-C6-C7-C8 -165°, 0.16
3: C1-C2-O4-C5 179°; C2-O4-C5-C6 176°; O4-C5-C6-C7 60°; C5-C6-C7-C8 -178°, 0.21
4: C1-C2-O4-C5 -180°; C2-O4-C5-C6 -80°; O4-C5-C6-C7 179°; C5-C6-C7-C8 -178°, 0.57
5: C1-C2-O4-C5 -180°; C2-O4-C5-C6 -83°; O4-C5-C6-C7 -54°; C5-C6-C7-C8 -60°, 1.17

C#CCc1ccnc(C(C)(C)C)n1

1: C2-C3-C4-C5 -2°; N7-C8-C9-C10 -62°, 0.00
2: C2-C3-C4-C5 1°; N7-C8-C9-C10 121°, 0.05

N=C(CCl)CC1CC1

1: N1-C2-C3-Cl4 123°; N1-C2-C5-C6 6°; C2-C5-C6-C7 -81°, 0.00
2: N1-C2-C3-Cl4 0°; N1-C2-C5-C6 105°; C2-C5-C6-C7 90°, 0.21
3: N1-C2-C3-Cl4 -2°; N1-C2-C5-C6 -116°; C2-C5-C6-C7 73°, 0.42
4: N1-C2-C3-Cl4 8°; N1-C2-C5-C6 -85°; C2-C5-C6-C7 -18°, 1.12

OCC/C=C/C=C/C=C/F

1: H11-O1-C2-C3 -176°; O1-C2-C3-C4 64°; C2-C3-C4-C5 121°; C4-C5-C6-C7 180°; C6-C7-C8-C9 -180°, 0.00
2: H11-O1-C2-C3 -72°; O1-C2-C3-C4 62°; C2-C3-C4-C5 112°; C4-C5-C6-C7 -180°; C6-C7-C8-C9 -180°, 0.25
3: H11-O1-C2-C3 -65°; O1-C2-C3-C4 -175°; C2-C3-C4-C5 -116°; C4-C5-C6-C7 179°; C6-C7-C8-C9 180°, 0.27
4: H11-O1-C2-C3 50°; O1-C2-C3-C4 -64°; C2-C3-C4-C5 108°; C4-C5-C6-C7 -179°; C6-C7-C8-C9 37°, 1.81
5: H11-O1-C2-C3 177°; O1-C2-C3-C4 -63°; C2-C3-C4-C5 -122°; C4-C5-C6-C7 179°; C6-C7-C8-C9 -36°, 2.95